# Bond strengths (calculated, isolated molecules, 298.15 K, some bonds left out, from a machine-learned potential, ±2 kJ/mol)

## c1nc(C2CC2)co1

{"bond": "C-C", "radicals_formed": "[c]1cocn1 + [CH]1CC1", "bond_dissociation_enthalpy_kj_per_mol": 500.7}
{"bond": "C-H", "radicals_formed": "[c]1nc(C2CC2)co1 + hydrogen atom, [H]", "bond_dissociation_enthalpy_kj_per_mol": 489.5}
{"bond": "C-H", "radicals_formed": "c1nc([C]2CC2)co1 + hydrogen atom, [H]", "bond_dissociation_enthalpy_kj_per_mol": 416.8}
{"bond": "C-H", "radicals_formed": "[CH]1CC1c1cocn1 + hydrogen atom, [H]", "bond_dissociation_enthalpy_kj_per_mol": 455.2}
{"bond": "C-H", "radicals_formed": "[c]1ocnc1C1CC1 + hydrogen atom, [H]", "bond_dissociation_enthalpy_kj_per_mol": 507.3}

## O=C(CCF)NO

{"bond": "C-C", "radicals_formed": "[CH2]C(=O)NO + [CH2]F", "bond_dissociation_enthalpy_kj_per_mol": 367.9}
{"bond": "C-F", "radicals_formed": "[CH2]CC(=O)NO + fluorine atom, [F]", "bond_dissociation_enthalpy_kj_per_mol": 472.9}
{"bond": "C-N", "radicals_formed": "O=[C]CCF + [NH]O", "bond_dissociation_enthalpy_kj_per_mol": 331.8}
{"bond": "N-O", "radicals_formed": "[NH]C(=O)CCF + hydroxyl radical, [OH]", "bond_dissociation_enthalpy_kj_per_mol": 296.8}
{"bond": "C-H", "radicals_formed": "O=C([CH]CF)NO + hydrogen atom, [H]", "bond_dissociation_enthalpy_kj_per_mol": 402.2}
{"bond": "C-H", "radicals_formed": "O=C(C[CH]F)NO + hydrogen atom, [H]", "bond_dissociation_enthalpy_kj_per_mol": 420.1}
{"bond": "N-H", "radicals_formed": "O=C(CCF)[N]O + hydrogen atom, [H]", "bond_dissociation_enthalpy_kj_per_mol": 359.2}
{"bond": "O-H", "radicals_formed": "[O]NC(=O)CCF + hydrogen atom, [H]", "bond_dissociation_enthalpy_kj_per_mol": 330.2}

## CC(C)CNS(=O)(=O)CBr

{"bond": "C-C", "radicals_formed": "methyl radical, [CH3] + C[CH]CNS(=O)(=O)CBr", "bond_dissociation_enthalpy_kj_per_mol": 373.6}
{"bond": "C-C", "radicals_formed": "isopropyl radical, C[CH]C + [CH2]NS(=O)(=O)CBr", "bond_dissociation_enthalpy_kj_per_mol": 353.5}
{"bond": "C-N", "radicals_formed": "[CH2]C(C)C + [NH]S(=O)(=O)CBr", "bond_dissociation_enthalpy_kj_per_mol": 384.8}
{"bond": "N-S", "radicals_formed": "CC(C)C[NH] + O=[S](=O)CBr", "bond_dissociation_enthalpy_kj_per_mol": 324.3}
{"bond": "C-S", "radicals_formed": "CC(C)CN[S](=O)=O + [CH2]Br", "bond_dissociation_enthalpy_kj_per_mol": 291.6}
{"bond": "C-Br", "radicals_formed": "[CH2]S(=O)(=O)NCC(C)C + bromine atom, [Br]", "bond_dissociation_enthalpy_kj_per_mol": 288.6}
{"bond": "C-H", "radicals_formed": "[CH2]C(C)CNS(=O)(=O)CBr + hydrogen atom, [H]", "bond_dissociation_enthalpy_kj_per_mol": 425.1}
{"bond": "C-H", "radicals_formed": "C[C](C)CNS(=O)(=O)CBr + hydrogen atom, [H]", "bond_dissociation_enthalpy_kj_per_mol": 407.6}
{"bond": "C-H", "radicals_formed": "CC(C)[CH]NS(=O)(=O)CBr + hydrogen atom, [H]", "bond_dissociation_enthalpy_kj_per_mol": 398.2}
{"bond": "N-H", "radicals_formed": "CC(C)C[N]S(=O)(=O)CBr + hydrogen atom, [H]", "bond_dissociation_enthalpy_kj_per_mol": 425.1}
{"bond": "C-H", "radicals_formed": "CC(C)CNS(=O)(=O)[CH]Br + hydrogen atom, [H]", "bond_dissociation_enthalpy_kj_per_mol": 413.6}

## O=[N+]([O-])OC1CCCCC1

{"bond": "C-O", "radicals_formed": "[O][N+](=O)[O-] + [CH]1CCCCC1", "bond_dissociation_enthalpy_kj_per_mol": 357.1}
{"bond": "C-H", "radicals_formed": "O=[N+]([O-])OC1[CH]CCCC1 + hydrogen atom, [H]", "bond_dissociation_enthalpy_kj_per_mol": 417.2}
{"bond": "C-H", "radicals_formed": "O=[N+]([O-])OC1C[CH]CCC1 + hydrogen atom, [H]", "bond_dissociation_enthalpy_kj_per_mol": 415.1}
{"bond": "C-H", "radicals_formed": "O=[N+]([O-])OC1CC[CH]CC1 + hydrogen atom, [H]", "bond_dissociation_enthalpy_kj_per_mol": 416.1}
{"bond": "N-O", "radicals_formed": "O=[N+][O-] + [O]C1CCCCC1", "bond_dissociation_enthalpy_kj_per_mol": 177.5}

## O=S(=O)(c1ccccc1)c1ccnnc1

{"bond": "C-S", "radicals_formed": "O=[S](=O)c1ccnnc1 + phenyl radical, [c]1ccccc1", "bond_dissociation_enthalpy_kj_per_mol": 350.1}
{"bond": "C-S", "radicals_formed": "O=[S](=O)c1ccccc1 + [c]1ccnnc1", "bond_dissociation_enthalpy_kj_per_mol": 324.8}
{"bond": "C-H", "radicals_formed": "O=S(=O)(c1[c]cccc1)c1ccnnc1 + hydrogen atom, [H]", "bond_dissociation_enthalpy_kj_per_mol": 479.0}
{"bond": "C-H", "radicals_formed": "O=S(=O)(c1c[c]ccc1)c1ccnnc1 + hydrogen atom, [H]", "bond_dissociation_enthalpy_kj_per_mol": 474.5}
{"bond": "C-H", "radicals_formed": "O=S(=O)(c1cc[c]cc1)c1ccnnc1 + hydrogen atom, [H]", "bond_dissociation_enthalpy_kj_per_mol": 473.7}
{"bond": "C-H", "radicals_formed": "O=S(=O)(c1[c]cnnc1)c1ccccc1 + hydrogen atom, [H]", "bond_dissociation_enthalpy_kj_per_mol": 472.4}
{"bond": "C-H", "radicals_formed": "O=S(=O)(c1ccccc1)c1c[c]nnc1 + hydrogen atom, [H]", "bond_dissociation_enthalpy_kj_per_mol": 457.1}
{"bond": "C-H", "radicals_formed": "O=S(=O)(c1[c]nncc1)c1ccccc1 + hydrogen atom, [H]", "bond_dissociation_enthalpy_kj_per_mol": 459.3}

## NCc1ccc(C(F)(F)F)nn1

{"bond": "C-N", "radicals_formed": "amino radical, [NH2] + [CH2]c1ccc(C(F)(F)F)nn1", "bond_dissociation_enthalpy_kj_per_mol": 317.7}
{"bond": "C-C", "radicals_formed": "[CH2]N + FC(F)(F)c1cc[c]nn1", "bond_dissociation_enthalpy_kj_per_mol": 400.4}
{"bond": "C-C", "radicals_formed": "NCc1cc[c]nn1 + F[C](F)F", "bond_dissociation_enthalpy_kj_per_mol": 436.7}
{"bond": "C-F", "radicals_formed": "NCc1ccc([C](F)F)nn1 + fluorine atom, [F]", "bond_dissociation_enthalpy_kj_per_mol": 499.0}
{"bond": "N-H", "radicals_formed": "[NH]Cc1ccc(C(F)(F)F)nn1 + hydrogen atom, [H]", "bond_dissociation_enthalpy_kj_per_mol": 417.4}
{"bond": "C-H", "radicals_formed": "N[CH]c1ccc(C(F)(F)F)nn1 + hydrogen atom, [H]", "bond_dissociation_enthalpy_kj_per_mol": 316.8}
{"bond": "C-H", "radicals_formed": "NCc1[c]cc(C(F)(F)F)nn1 + hydrogen atom, [H]", "bond_dissociation_enthalpy_kj_per_mol": 470.2}
{"bond": "C-H", "radicals_formed": "NCc1c[c]c(C(F)(F)F)nn1 + hydrogen atom, [H]", "bond_dissociation_enthalpy_kj_per_mol": 470.8}

## OCc1ccc(Br)cc1

{"bond": "C-O", "radicals_formed": "hydroxyl radical, [OH] + [CH2]c1ccc(Br)cc1", "bond_dissociation_enthalpy_kj_per_mol": 339.1}
{"bond": "C-C", "radicals_formed": "[CH2]O + Brc1cc[c]cc1", "bond_dissociation_enthalpy_kj_per_mol": 417.0}
{"bond": "C-Br", "radicals_formed": "OCc1cc[c]cc1 + bromine atom, [Br]", "bond_dissociation_enthalpy_kj_per_mol": 344.1}
{"bond": "O-H", "radicals_formed": "[O]Cc1ccc(Br)cc1 + hydrogen atom, [H]", "bond_dissociation_enthalpy_kj_per_mol": 440.1}
{"bond": "C-H", "radicals_formed": "O[CH]c1ccc(Br)cc1 + hydrogen atom, [H]", "bond_dissociation_enthalpy_kj_per_mol": 346.7}
{"bond": "C-H", "radicals_formed": "OCc1[c]cc(Br)cc1 + hydrogen atom, [H]", "bond_dissociation_enthalpy_kj_per_mol": 471.8}
{"bond": "C-H", "radicals_formed": "OCc1c[c]c(Br)cc1 + hydrogen atom, [H]", "bond_dissociation_enthalpy_kj_per_mol": 477.0}

## COC(=O)C(C)=C=O

{"bond": "C-O", "radicals_formed": "methyl radical, [CH3] + CC(=C=O)C([O])=O", "bond_dissociation_enthalpy_kj_per_mol": 373.1}
{"bond": "C-O", "radicals_formed": "methoxy radical, C[O] + CC([C]=O)=C=O", "bond_dissociation_enthalpy_kj_per_mol": 413.7}
{"bond": "C-C", "radicals_formed": "CO[C]=O + C[C]=C=O", "bond_dissociation_enthalpy_kj_per_mol": 411.9}
{"bond": "C-C", "radicals_formed": "COC(=O)[C]=C=O + methyl radical, [CH3]", "bond_dissociation_enthalpy_kj_per_mol": 410.5}
{"bond": "C-H", "radicals_formed": "[CH2]OC(=O)C(C)=C=O + hydrogen atom, [H]", "bond_dissociation_enthalpy_kj_per_mol": 415.5}
{"bond": "C-H", "radicals_formed": "[CH2]C(=C=O)C(=O)OC + hydrogen atom, [H]", "bond_dissociation_enthalpy_kj_per_mol": 389.3}